Reaction thermochemistry, calculated (isolated molecules, 298.15 K, machine-learned potential, ±1.9 kJ/mol)

{"reaction": "COCCSSC + [H][H] (hydrogen) → COCCS + CS (methanethiol)", "reaction_enthalpy_kj_per_mol": -21, "delta_g_kj_per_mol": -35, "log10_k": 6.1}
{"reaction": "COCSSC + [H][H] (hydrogen) → COCS + CS (methanethiol)", "reaction_enthalpy_kj_per_mol": -18, "delta_g_kj_per_mol": -33, "log10_k": 5.7}